Computed isomers of C12H12ClN (isolated molecules, 298.15 K, from a machine-learned potential, ±0.2 kcal/mol)

{"isomer": "Clc1ccc(/C=C/C=N/C2CC2)cc1", "delta_h_relative_to_the_lowest_isomer_listed_kcal_per_mol": 0.0}
{"isomer": "Clc1ccc(/C=C\\C=N\\C2CC2)cc1", "delta_h_relative_to_the_lowest_isomer_listed_kcal_per_mol": 3.0}
{"isomer": "Clc1ccc(/C=C/C=N\\C2CC2)cc1", "delta_h_relative_to_the_lowest_isomer_listed_kcal_per_mol": 3.6}
{"isomer": "Clc1ccc(/C=C\\C=N/C2CC2)cc1", "delta_h_relative_to_the_lowest_isomer_listed_kcal_per_mol": 6.4}